**Enthalpies of homolysis (calculated, gas phase, 298.15 K, some bonds left out, machine-learned potential, ±0.5 kcal/mol)**

CN(C)CC(=O)N=Cc1ccc(Cl)cc1

bond	radicals formed	enthalpy of homolysis (kcal/mol)
C-C	[CH2]N(C)C + O=[C]N=Cc1ccc(Cl)cc1	56.4
C-N	C[N]C + [CH2]C(=O)N=Cc1ccc(Cl)cc1	72.6
C-H	CN(C)[CH]C(=O)N=Cc1ccc(Cl)cc1 + hydrogen atom, [H]	74.2
C-N	CN(C)C[C]=O + [N]=Cc1ccc(Cl)cc1	76.6
C-N	methyl radical, [CH3] + C[N]CC(=O)N=Cc1ccc(Cl)cc1	79.1
C-H	[CH2]N(C)CC(=O)N=Cc1ccc(Cl)cc1 + hydrogen atom, [H]	92.2
C-Cl	CN(C)CC(=O)N=Cc1cc[c]cc1 + chlorine atom, [Cl]	96.9
C-H	CN(C)CC(=O)N=[C]c1ccc(Cl)cc1 + hydrogen atom, [H]	99.3
C-C	[CH]=NC(=O)CN(C)C + Clc1cc[c]cc1	108.2
C-H	CN(C)CC(=O)N=Cc1[c]cc(Cl)cc1 + hydrogen atom, [H]	113.6
C-H	CN(C)CC(=O)N=Cc1c[c]c(Cl)cc1 + hydrogen atom, [H]	114.9

COC(=O)C(=O)C(=O)[SiH3]

bond	radicals formed	enthalpy of homolysis (kcal/mol)
C-C	COC(=O)[C]=O + O=[C][SiH3]	62.7
C-Si	COC(=O)C(=O)[C]=O + [SiH3]	64.1
C-C	CO[C]=O + O=[C]C(=O)[SiH3]	71.9
Si-H	COC(=O)C(=O)C(=O)[SiH2] + hydrogen atom, [H]	88.7
C-O	methoxy radical, C[O] + O=[C]C(=O)C(=O)[SiH3]	89.0
C-H	[CH2]OC(=O)C(=O)C(=O)[SiH3] + hydrogen atom, [H]	100.5